Conformers (calculated, isolated molecules, atoms numbered as in the SMILES, hydrogens last, ±0.4 kJ/mol)

CO[C@@H]1[C@@H](N)[C@@H](Br)[C@H]1S(N)(=O)=O

| conformer | shape | ΔE (kJ/mol) |
| --- | --- | --- |
| 1 | C1-O2-C3-C4 -178°; C3-C4-N5-H18 55°; C6-C8-S9-N10 -71°; C8-S9-N10-H22 -133°; hydrogen bond N5-H···O11 2.22 Å | 0.0 |
| 2 | C1-O2-C3-C4 -175°; C3-C4-N5-H18 48°; C6-C8-S9-N10 75°; C8-S9-N10-H22 -96° | 2.3 |
| 3 | C1-O2-C3-C4 -81°; C3-C4-N5-H18 -177°; C6-C8-S9-N10 -47°; C8-S9-N10-H22 -132° | 4.3 |
| 4 | C1-O2-C3-C4 -77°; C3-C4-N5-H18 -175°; C6-C8-S9-N10 -169°; C8-S9-N10-H22 120° | 5.1 |
| 5 | C1-O2-C3-C4 -80°; C3-C4-N5-H18 65°; C6-C8-S9-N10 74°; C8-S9-N10-H22 -102° | 5.3 |

CO[C@@H]1[C@@H](N)[C@H](Br)[C@@H]1S(N)(=O)=O

| conformer | shape | ΔE (kJ/mol) |
| --- | --- | --- |
| 1 | C1-O2-C3-C4 -163°; C3-C4-N5-H18 67°; C6-C8-S9-N10 -53°; C8-S9-N10-H22 72°; hydrogen bond N10-H···O2 2.30 Å | 0.0 |
| 2 | C1-O2-C3-C4 -172°; C3-C4-N5-H18 176°; C6-C8-S9-N10 73°; C8-S9-N10-H22 -65° | 3.2 |
| 3 | C1-O2-C3-C4 -64°; C3-C4-N5-H18 65°; C6-C8-S9-N10 -166°; C8-S9-N10-H22 -146°; hydrogen bond N10-H···O2 2.28 Å | 4.1 |
| 4 | C1-O2-C3-C4 -165°; C3-C4-N5-H18 170°; C6-C8-S9-N10 -51°; C8-S9-N10-H22 -96° | 4.1 |
| 5 | C1-O2-C3-C4 -62°; C3-C4-N5-H18 36°; C6-C8-S9-N10 -163°; C8-S9-N10-H22 57°; hydrogen bond N10-H···O2 2.11 Å | 9.9 |

C=CN(C)CCN

| conformer | shape | ΔE (kJ/mol) |
| --- | --- | --- |
| 1 | C1-C2-N3-C4 -5°; C2-N3-C5-C6 84°; N3-C5-C6-N7 -61°; C5-C6-N7-H18 55° | 0.0 |
| 2 | C1-C2-N3-C4 -154°; C2-N3-C5-C6 87°; N3-C5-C6-N7 61°; C5-C6-N7-H18 180° | 3.4 |
| 3 | C1-C2-N3-C4 -7°; C2-N3-C5-C6 76°; N3-C5-C6-N7 180°; C5-C6-N7-H18 173° | 4.5 |
| 4 | C1-C2-N3-C4 -5°; C2-N3-C5-C6 72°; N3-C5-C6-N7 69°; C5-C6-N7-H18 -172° | 6.2 |